## Calculated conformers (gas phase, atoms numbered as in the SMILES, hydrogens last, ±0.4 kJ/mol)

### O=S(=O)(CC[C@@]12CC[C@@H]1CCN2)Nc1cncnn1

conformer	shape	relative energy (kJ/mol)
1	O1-S2-C4-C5 174°; S2-C4-C5-C6 178°; C4-C5-C6-C7 68°; O1-S2-N13-C14 -35°; S2-N13-C14-C15 141°	0.0
2	O1-S2-C4-C5 -173°; S2-C4-C5-C6 -115°; C4-C5-C6-C7 -160°; O1-S2-N13-C14 -57°; S2-N13-C14-C15 -179°	0.3
3	O1-S2-C4-C5 -69°; S2-C4-C5-C6 -176°; C4-C5-C6-C7 -52°; O1-S2-N13-C14 -178°; S2-N13-C14-C15 -53°	0.6
4	O1-S2-C4-C5 -53°; S2-C4-C5-C6 -150°; C4-C5-C6-C7 -159°; O1-S2-N13-C14 -169°; S2-N13-C14-C15 144°	2.0
5	O1-S2-C4-C5 -79°; S2-C4-C5-C6 -109°; C4-C5-C6-C7 -157°; O1-S2-N13-C14 162°; S2-N13-C14-C15 -144°; hydrogen bond N12-H···O3 2.13 Å	5.4

### N#Cc1ccc([C@H]2CC[C@@H](Br)CC2)cc1

conformer	shape	relative energy (kJ/mol)
1	C5-C6-C7-C8 118°; C6 on C7 equatorial; Br11 on C10 axial	0.0
2	C5-C6-C7-C8 -179°; C6 on C7 axial; Br11 on C10 equatorial	11.8
3	C5-C6-C7-C8 116°; C6 on C7 axial; Br11 on C10 equatorial	17.5
4	C5-C6-C7-C8 123°	29.1
5	C5-C6-C7-C8 -65°	30.1

### N#Cc1ccc([C@H]2CC[C@H](Br)CC2)cc1

conformer	shape	relative energy (kJ/mol)
1	C5-C6-C7-C8 118°; C6 on C7 equatorial; Br11 on C10 equatorial	0.0
2	C5-C6-C7-C8 7°; C6 on C7 axial; Br11 on C10 axial	10.0
3	C5-C6-C7-C8 116°; C6 on C7 axial; Br11 on C10 axial	17.0
4	C5-C6-C7-C8 124°	26.6
5	C5-C6-C7-C8 -55°	29.0

### CC(=O)OC/N=C/CC=O

conformer	shape	relative energy (kJ/mol)
1	C1-C2-O4-C5 -178°; C2-O4-C5-N6 78°; O4-C5-N6-C7 -127°; N6-C7-C8-C9 122°; C7-C8-C9-O10 -1°	0.0
2	C1-C2-O4-C5 177°; C2-O4-C5-N6 -79°; O4-C5-N6-C7 121°; N6-C7-C8-C9 9°; C7-C8-C9-O10 -128°	1.1
3	C1-C2-O4-C5 176°; C2-O4-C5-N6 -78°; O4-C5-N6-C7 121°; N6-C7-C8-C9 -8°; C7-C8-C9-O10 129°	1.7
4	C1-C2-O4-C5 177°; C2-O4-C5-N6 -77°; O4-C5-N6-C7 124°; N6-C7-C8-C9 96°; C7-C8-C9-O10 124°	2.7
5	C1-C2-O4-C5 176°; C2-O4-C5-N6 -78°; O4-C5-N6-C7 120°; N6-C7-C8-C9 -126°; C7-C8-C9-O10 134°	5.6